Geometry and vibrations (computed, gas phase, Å, at the energy minimum)

C#C/C=C/C(=O)OCC(C)C, C9H12O2:

Frequencies (harmonic, cm-1): 38, 46, 68, 106, 130, 150, 207, 228, 241, 256, 278, 315, 394, 412, 429, 477, 541, 647, 653, 731, 748, 855, 883, 920, 935, 965, 982, 991, 993, 1023, 1056, 1169, 1196, 1208, 1215, 1284, 1307, 1328, 1344, 1381, 1409, 1419, 1432, 1496, 1499, 1512, 1514, 1522, 1673, 1776, 2161, 3032, 3032, 3038, 3051, 3101, 3104, 3110, 3118, 3129, 3178, 3217, 3462
Zero-point energy: 118.8 kcal/mol
Entropy at 298.15 K (vibrations below 60 cm^-1 counted as 60): 465.2 J/(mol K)
Rotational constants (GHz): 3.432, 0.379, 0.351

23
C9H12O2
C 1.2551 2.0849 0.1685
H 2.1517 2.7842 1.9183
C -0.5541 -2.1848 -1.5449
H -3.0295 -2.4060 0.8764
H 0.0340 -1.3836 -1.9878
H -1.4524 -0.5558 1.3795
H -2.8928 -3.3119 -0.6308
O 0.7232 0.7127 2.0497
H -2.1986 -0.9413 -0.9605
H -1.6693 -3.5014 0.6214
H 1.0837 2.1881 -0.8924
H -1.0991 -2.6906 -2.3411
O -0.1062 0.2125 0.0177
H 3.7255 5.8425 -0.6632
C 2.0197 2.9442 0.8552
C -0.7747 -0.9167 0.6061
C 0.6169 0.9516 0.8718
C 3.2332 5.0089 -0.2273
H -0.0303 -1.5574 1.0823
C 2.6701 4.0578 0.2583
C -1.5139 -1.6517 -0.4901
H 0.1343 -2.9059 -1.0995
C -2.3265 -2.7803 0.1324

OC[C@@H]1CCCc2cccnc21, C10H13NO:

Frequencies (harmonic, cm-1): 58, 118, 159, 203, 215, 297, 341, 372, 384, 447, 465, 515, 544, 589, 607, 660, 711, 783, 799, 836, 864, 909, 930, 964, 976, 999, 1035, 1055, 1078, 1104, 1115, 1124, 1142, 1175, 1205, 1216, 1233, 1246, 1269, 1276, 1294, 1308, 1373, 1378, 1388, 1390, 1394, 1469, 1480, 1489, 1494, 1497, 1504, 1515, 1622, 1638, 2981, 3009, 3019, 3021, 3034, 3073, 3076, 3083, 3090, 3171, 3178, 3210, 3680
Zero-point energy: 135.6 kcal/mol
Entropy at 298.15 K (vibrations below 60 cm^-1 counted as 60): 407.1 J/(mol K)
Rotational constants (GHz): 1.203, 1.010, 0.570

25
C10H13NO
H -0.6827 3.2233 0.7279
H 1.4075 -1.2068 -0.9189
H -0.0398 0.9530 2.4841
H 0.1243 -3.2990 -0.3947
H 2.4877 0.1146 1.0120
H -2.0640 1.3935 -2.8882
H 0.0406 -1.5330 1.7800
H -0.7956 -1.6079 -2.4127
C 0.9280 -1.3497 1.1645
H 1.2043 2.0112 1.8552
C 1.6386 -0.1021 1.6653
H -1.9756 3.3917 -1.4028
C -0.7445 2.3808 0.0504
H 1.5680 -2.2275 1.2595
H -1.3297 -2.3098 -0.2369
C -1.5103 1.3699 -1.9587
O -0.4951 -2.4832 -2.1296
C 0.6756 1.0757 1.6657
C -1.4647 2.4807 -1.1284
N -0.8870 0.2277 -1.6760
C 0.5082 -1.1940 -0.2928
H 2.0355 -0.2561 2.6687
C -0.3525 -2.3781 -0.7320
C -0.1862 0.1304 -0.5339
C -0.0904 1.1943 0.3721

NC(=O)[C@@H]1C[C@@H]2SCCC[C@@H]2[C@@H](NC(=O)Nc2ccccn2)[C@@H]1O, C16H22N4O3S:

Frequencies (harmonic, cm-1): 10, 16, 26, 35, 57, 72, 95, 111, 125, 145, 161, 206, 213, 229, 234, 263, 277, 292, 298, 321, 335, 340, 359, 385, 390, 403, 410, 430, 491, 515, 521, 551, 574, 588, 620, 640, 651, 675, 680, 690, 698, 746, 750, 767, 773, 791, 792, 813, 870, 874, 886, 898, 917, 923, 960, 978, 987, 996, 1006, 1012, 1019, 1042, 1047, 1069, 1074, 1088, 1104, 1127, 1129, 1135, 1148, 1166, 1170, 1176, 1183, 1220, 1252, 1254, 1265, 1269, 1282, 1288, 1306, 1321, 1323, 1335, 1342, 1350, 1360, 1369, 1374, 1383, 1391, 1392, 1406, 1416, 1438, 1444, 1474, 1486, 1492, 1511, 1515, 1523, 1604, 1623, 1632, 1658, 1750, 1764, 3020, 3024, 3026, 3035, 3039, 3040, 3043, 3052, 3062, 3074, 3095, 3105, 3112, 3184, 3189, 3204, 3224, 3427, 3576, 3641, 3726, 3833
Zero-point energy: 240.3 kcal/mol
Entropy at 298.15 K (vibrations below 60 cm^-1 counted as 60): 645.6 J/(mol K)
Rotational constants (GHz): 0.286, 0.153, 0.130

46
C16H22N4O3S
N 0.5085 -3.0688 3.0121
N 1.9869 1.9440 -2.1082
O 0.9894 0.2770 -3.2631
S -3.4633 0.5262 0.3058
C 0.6007 -1.8250 0.3225
C 0.1281 -1.1105 1.5856
H 2.2775 2.6788 2.2154
C 3.0783 3.9125 -1.2875
H -1.7874 -2.2924 -2.3040
C 0.1871 -1.0386 -0.9290
H -1.1903 0.9278 0.4260
H -1.9151 -1.8279 1.5187
H 0.4275 -1.6352 -1.8133
C -1.7347 -0.0173 0.3336
H -4.2147 -1.7525 0.4962
C -2.1839 -1.8737 -1.3755
H -3.7317 -0.7196 -2.3386
C 1.2896 0.7322 -2.1721
C 0.5477 -1.7205 2.9170
C -1.3115 -0.6791 -0.9833
H 0.2989 -3.6304 2.2060
C -4.2623 -0.9852 -0.2786
H 1.6931 -1.8935 0.3323
H -2.1183 -2.6581 -0.6209
H 0.7663 -3.4844 3.8879
C 2.5214 3.0600 1.2328
H 4.0123 5.6065 -0.3879
H -4.2062 -2.3641 -1.9170
H -1.6923 -0.3562 2.4588
C 3.2012 4.2510 1.0810
H 0.3159 -3.5664 -0.5132
C 3.4823 4.6804 -0.2176
H -1.4118 0.0651 -1.7783
C -3.6461 -1.4921 -1.5716
C 2.3912 2.7140 -1.0306
H 3.5023 4.8238 1.9440
H 0.6114 -0.1307 1.6016
H -5.3088 -0.7144 -0.4132
O 0.8543 -1.0012 3.8527
H 2.1789 2.3053 -3.0265
N 1.0157 0.1474 -0.9882
H 1.2595 0.6848 -0.1616
N 2.1188 2.2982 0.2041
H 3.2800 4.2150 -2.3052
O 0.0413 -3.1394 0.3012
C -1.3881 -0.8730 1.5496

NC(=O)[C@@H]1C[C@@H]2SCCC[C@H]2[C@@H](NC(=O)Nc2ccccn2)[C@@H]1O, C16H22N4O3S:

Frequencies (harmonic, cm-1): 12, 22, 25, 39, 56, 71, 94, 102, 112, 137, 159, 189, 193, 218, 224, 247, 266, 273, 295, 320, 333, 340, 366, 370, 396, 410, 429, 501, 518, 519, 536, 557, 588, 602, 624, 631, 664, 674, 687, 698, 708, 728, 750, 764, 770, 792, 805, 808, 857, 873, 890, 899, 916, 920, 956, 982, 989, 998, 1006, 1013, 1043, 1048, 1055, 1063, 1072, 1090, 1096, 1116, 1128, 1136, 1158, 1162, 1169, 1171, 1198, 1220, 1249, 1251, 1270, 1275, 1280, 1292, 1308, 1321, 1323, 1328, 1333, 1352, 1360, 1365, 1376, 1384, 1398, 1403, 1408, 1431, 1438, 1465, 1470, 1486, 1493, 1496, 1516, 1523, 1600, 1628, 1629, 1658, 1742, 1772, 2988, 3012, 3016, 3029, 3031, 3033, 3043, 3056, 3069, 3078, 3082, 3097, 3103, 3177, 3189, 3204, 3224, 3468, 3609, 3638, 3690, 3752
Zero-point energy: 240.2 kcal/mol
Entropy at 298.15 K (vibrations below 60 cm^-1 counted as 60): 649.4 J/(mol K)
Rotational constants (GHz): 0.262, 0.163, 0.134

46
C16H22N4O3S
C 0.5017 1.9430 -1.6059
C 1.6346 -0.3360 1.0291
C 0.6093 1.8933 1.6301
H -0.1373 0.1958 -0.8468
H -0.3192 -1.2192 0.7340
H 2.3091 -0.2005 1.8781
H -0.1808 2.4492 -3.4159
H 3.2028 -0.5565 -0.4138
N -2.6866 1.8718 3.2520
H -3.1835 2.3421 3.9864
C 2.3540 -1.1404 -0.0511
O 1.5602 2.0556 2.6586
C -1.6631 0.6530 -4.3948
H -3.2189 -2.3426 -4.1610
C -0.3025 -0.2263 2.6445
H 1.0812 2.4578 3.3975
C -1.3370 1.9724 3.2138
S 0.7742 -2.6657 2.2741
H -1.2028 -0.7416 2.9847
C -2.6192 -1.4855 -3.8974
C 2.8329 -2.5029 0.4344
C -1.0691 0.6324 -3.1192
O 1.1720 2.9587 -1.5605
H 2.0196 -4.3529 1.2268
H 0.9799 -3.5462 0.0530
H -1.5018 1.4953 -5.0528
H 0.3282 2.8626 1.2038
H -1.3363 1.0790 1.2765
N -1.2389 -0.3810 -2.2716
H 3.3702 -3.0082 -0.3715
N 0.4409 1.0028 -0.6444
C 1.2855 1.0722 0.5333
O -0.7225 2.6451 4.0299
C 0.3856 -1.0460 1.5570
H 3.5286 -2.3788 1.2665
H 0.3696 -0.1313 3.4987
C -0.6511 1.1734 2.1246
C 1.6740 -3.3798 0.8802
H 2.2025 1.5952 0.2592
C -2.4408 -0.4159 -4.7785
H 1.6870 -1.2846 -0.9071
H -3.1926 1.3332 2.5772
H -2.9051 -0.4233 -5.7542
C -1.9996 -1.4136 -2.6673
N -0.2894 1.7088 -2.7444
H -2.1059 -2.2136 -1.9462

NC(=O)[C@@H]1C[C@@H]2SCCC[C@H]2[C@@H](NC(=O)Nc2ccccn2)[C@H]1O, C16H22N4O3S:

Frequencies (harmonic, cm-1): 17, 27, 34, 46, 59, 64, 80, 108, 128, 141, 162, 178, 223, 239, 273, 276, 289, 291, 305, 311, 328, 359, 368, 378, 383, 408, 415, 458, 517, 524, 525, 554, 567, 590, 607, 612, 626, 636, 645, 694, 701, 727, 756, 779, 791, 795, 806, 846, 847, 871, 887, 906, 910, 936, 953, 984, 989, 1007, 1016, 1016, 1044, 1055, 1065, 1082, 1089, 1094, 1104, 1123, 1126, 1139, 1162, 1166, 1168, 1175, 1206, 1226, 1230, 1244, 1264, 1276, 1286, 1293, 1306, 1311, 1314, 1329, 1336, 1338, 1341, 1366, 1378, 1385, 1390, 1398, 1400, 1417, 1469, 1471, 1479, 1486, 1489, 1493, 1495, 1536, 1578, 1630, 1632, 1647, 1723, 1758, 2978, 2995, 3015, 3027, 3031, 3032, 3033, 3053, 3055, 3067, 3083, 3106, 3112, 3181, 3197, 3219, 3260, 3549, 3608, 3616, 3651, 3693
Zero-point energy: 240.2 kcal/mol
Entropy at 298.15 K (vibrations below 60 cm^-1 counted as 60): 648.2 J/(mol K)
Rotational constants (GHz): 0.315, 0.121, 0.096

46
C16H22N4O3S
H -2.6628 -1.1396 3.9585
C -1.8676 -0.3935 3.9067
C 0.5023 4.5607 -3.8229
H -0.0021 4.6990 -4.7685
H 2.8499 5.8986 -1.8072
H -0.8493 0.7782 2.4315
C -1.0258 -0.7843 0.1186
C 0.5210 -3.0209 1.2034
H 1.4605 -3.4539 1.5430
H 1.7537 6.3140 -4.0021
H 1.2431 2.3746 -0.0994
C 0.1311 -1.8397 2.0833
C -1.1598 -1.1851 1.5909
N 1.2597 -3.6543 -2.3995
O 1.1486 -4.9713 -0.5621
C 0.1710 3.4776 -3.0250
C 0.8558 3.3426 -1.8157
H -1.4781 -2.7241 -0.6343
C -0.6681 -1.9934 -0.7507
H 0.9450 -1.1030 2.0943
C -0.6196 -0.9493 4.5729
H -0.5810 2.7619 -3.3071
C 2.0868 5.2291 -2.1811
H -1.9361 -1.9564 1.6316
O -1.0116 1.0971 -1.9327
H -2.2063 0.4864 4.4579
H -0.8872 -0.7155 -2.2244
C 1.4759 5.4602 -3.4033
N -0.0645 0.2998 -0.0373
H -0.8113 -1.2217 5.6097
H -1.9863 -0.3978 -0.2306
H -2.5135 0.4235 2.0192
N 0.6441 2.3021 -0.9052
H 1.3768 -4.4759 -2.9661
H -0.2305 -3.8064 1.3082
H 1.4305 -1.8998 -0.4122
O -0.5717 -1.6273 -2.1166
N 1.7915 4.1922 -1.3943
C -1.6099 -0.0086 2.4550
H 0.6505 0.4174 0.6569
H 0.1825 -0.2076 4.5670
S -0.0372 -2.4617 3.7770
C -0.1982 1.2281 -1.0225
C 1.0189 -3.8778 -1.0813
H 0.8441 -2.8354 -2.8142
C 0.6352 -2.6386 -0.2691

NS(=O)(=O)c1cn[nH]c1, C3H5N3O2S:

Frequencies (harmonic, cm-1): 32, 124, 158, 181, 345, 362, 383, 455, 519, 562, 585, 648, 657, 691, 849, 888, 889, 946, 996, 1047, 1097, 1162, 1180, 1216, 1310, 1378, 1409, 1432, 1495, 1581, 1593, 3270, 3284, 3538, 3653, 3680
Zero-point energy: 62.3 kcal/mol
Entropy at 298.15 K (vibrations below 60 cm^-1 counted as 60): 377.0 J/(mol K)
Rotational constants (GHz): 3.263, 1.044, 0.939

14
C3H5N3O2S
O 0.7277 2.2139 0.3897
H 1.6679 -2.6516 1.2931
C -0.0363 -0.1997 0.2959
H 0.3345 1.9168 -2.0900
O -1.7224 1.7321 0.4295
N -0.2189 -2.4299 0.5699
H -1.3423 1.9813 -1.9682
N -0.4951 1.5138 -1.6799
S -0.4046 1.4569 -0.0398
C 1.1594 -0.6629 0.7973
H -1.8755 -1.3987 -0.1697
C -0.8588 -1.3403 0.1766
H 2.0628 -0.1414 1.0558
N 1.0016 -1.9904 0.9397